Calculated vibrations (isolated molecules, harmonic)

C=CC(=C)/C=C/F, C6H7F

Frequencies (harmonic, cm-1): 93, 152, 168, 221, 280, 420, 462, 520, 565, 688, 774, 853, 875, 916, 932, 943, 1004, 1017, 1056, 1145, 1245, 1321, 1331, 1365, 1430, 1467, 1637, 1682, 1714, 3152, 3155, 3164, 3183, 3221, 3248, 3249
Zero-point energy: 69.5 kcal/mol
Entropy at 298.15 K (vibrations below 60 cm^-1 counted as 60): 353.0 J/(mol K)
Rotational constants (GHz): 4.568, 1.569, 1.197

C=CC(=C)/C=C\F, C6H7F

Frequencies (harmonic, cm-1): 43, 140, 186, 243, 329, 397, 494, 556, 663, 722, 769, 796, 870, 922, 926, 937, 960, 1017, 1064, 1075, 1264, 1311, 1324, 1416, 1447, 1473, 1638, 1682, 1714, 3154, 3158, 3163, 3188, 3229, 3248, 3259
Zero-point energy: 69.7 kcal/mol
Entropy at 298.15 K (vibrations below 60 cm^-1 counted as 60): 352.5 J/(mol K)
Rotational constants (GHz): 5.149, 1.691, 1.351

C=CC(=C)/C=C/N(C)C, C8H13N

Frequencies (harmonic, cm-1): 51, 95, 131, 150, 176, 231, 238, 263, 310, 351, 423, 462, 505, 524, 585, 690, 770, 830, 849, 888, 908, 923, 969, 1010, 1017, 1056, 1085, 1119, 1128, 1174, 1234, 1296, 1321, 1335, 1384, 1398, 1435, 1448, 1464, 1473, 1492, 1498, 1515, 1530, 1629, 1676, 1693, 2973, 2985, 3086, 3086, 3131, 3134, 3147, 3151, 3160, 3162, 3188, 3240, 3246
Zero-point energy: 120.7 kcal/mol
Entropy at 298.15 K (vibrations below 60 cm^-1 counted as 60): 415.7 J/(mol K)
Rotational constants (GHz): 2.998, 0.808, 0.696

C=CC(=C)/C=C/c1ccncc1, C11H11N

Frequencies (harmonic, cm-1): 18, 63, 75, 129, 159, 217, 264, 295, 330, 383, 417, 482, 523, 576, 640, 677, 693, 752, 755, 817, 831, 872, 877, 890, 917, 946, 976, 992, 996, 1003, 1009, 1022, 1088, 1090, 1109, 1222, 1243, 1266, 1298, 1307, 1328, 1345, 1368, 1436, 1447, 1469, 1531, 1598, 1638, 1648, 1677, 1684, 3149, 3150, 3157, 3160, 3166, 3172, 3174, 3192, 3203, 3245, 3247
Zero-point energy: 117.8 kcal/mol
Entropy at 298.15 K (vibrations below 60 cm^-1 counted as 60): 436.3 J/(mol K)
Rotational constants (GHz): 2.806, 0.394, 0.348

C=CC(=C)/C=C\c1ccncc1, C11H11N

Frequencies (harmonic, cm-1): 28, 41, 98, 145, 156, 200, 263, 328, 385, 388, 460, 497, 506, 590, 630, 674, 725, 754, 773, 781, 791, 840, 887, 902, 926, 932, 973, 983, 997, 1004, 1008, 1017, 1058, 1091, 1108, 1199, 1232, 1243, 1276, 1307, 1322, 1361, 1416, 1439, 1453, 1466, 1531, 1596, 1637, 1644, 1679, 1690, 3141, 3147, 3152, 3161, 3162, 3170, 3173, 3190, 3205, 3244, 3247
Zero-point energy: 117.8 kcal/mol
Entropy at 298.15 K (vibrations below 60 cm^-1 counted as 60): 430.6 J/(mol K)
Rotational constants (GHz): 2.010, 0.549, 0.512

C=CC(=C)C=O, C5H6O

Frequencies (harmonic, cm-1): 101, 154, 251, 362, 379, 439, 654, 668, 772, 808, 950, 968, 975, 1012, 1026, 1080, 1337, 1375, 1394, 1435, 1479, 1630, 1684, 1759, 2924, 3148, 3150, 3170, 3243, 3276
Zero-point energy: 59.5 kcal/mol
Entropy at 298.15 K (vibrations below 60 cm^-1 counted as 60): 327.6 J/(mol K)
Rotational constants (GHz): 4.314, 4.098, 2.102